Geometry (calculated, isolated molecules, Å, at the energy minimum):

37
C15H16N4OS
H -2.318 -2.367 -1.298
H -2.410 -0.811 -2.114
H -0.460 -3.085 -2.747
O -2.444 -0.336 0.559
H 1.894 2.435 4.553
C -0.678 -1.064 -0.879
H 3.284 -2.720 -1.537
H -0.825 -0.601 -4.231
H 2.386 -1.266 -0.816
C 1.412 -0.933 2.744
N 1.613 0.154 3.436
H 1.314 -0.012 -3.765
C -1.252 -0.454 0.373
C 1.120 2.440 3.802
H 0.021 -1.842 -0.564
N 0.533 -1.098 1.727
N -0.252 -1.342 -3.848
H -1.165 4.419 2.281
C -0.154 1.179 2.106
C 1.868 -1.812 -2.786
H -2.360 3.264 0.762
H -2.456 1.594 0.738
N -1.850 2.397 0.799
H -1.856 -2.642 -3.715
H 0.593 4.493 3.997
C -1.729 -1.613 -1.824
C -0.906 2.364 1.812
C -0.245 -0.074 1.438
C -0.604 3.521 2.505
C 0.847 -0.755 -3.116
C -1.085 -2.244 -3.056
C 0.399 3.561 3.484
H 2.041 -2.504 -3.604
H 2.010 -1.800 2.991
C 2.547 -1.937 -1.650
S 0.314 0.252 -1.669
C 0.854 1.241 3.112
SMILES: C=C[C@H]1NCC[C@H](C(=O)c2ncnc3cccc(N)c23)S1

24
C7H12O3S2
O 1.030 0.153 -2.881
C -1.976 -0.463 1.269
H -4.249 -2.051 0.412
C 1.770 2.489 -2.027
H -5.052 -2.363 1.960
C 0.449 0.016 -0.022
C -4.094 -2.168 1.482
H -2.071 -0.258 0.212
H -0.721 -0.719 2.952
S -3.449 -0.645 2.204
H -0.143 0.917 -0.216
H 1.857 2.853 -3.049
H 0.004 -0.797 -0.601
H -3.418 -2.997 1.673
H 2.519 2.951 -1.390
H 0.765 2.660 -1.652
C -0.794 -0.506 1.895
C 2.951 -0.038 0.291
C 1.872 0.209 -0.445
S 2.085 0.752 -2.113
O 0.429 -0.283 1.358
H 2.847 -0.391 1.307
H 3.936 0.101 -0.129
O 3.455 0.579 -2.488
SMILES: C=C(CO/C=C/SC)S(C)(=O)=O

30
C15H13NO
C 2.068 1.280 -1.321
C 0.632 1.737 -1.269
H 1.684 0.421 2.935
C -0.409 0.710 -1.048
C 0.133 -1.817 2.174
C -1.212 -1.562 -1.288
H -1.693 2.020 0.067
N -4.139 -3.040 -0.036
H -0.682 3.383 -1.468
C 2.176 0.801 0.960
H 2.370 1.857 1.111
H 2.200 -2.064 2.335
H 0.658 -0.872 -2.045
C 1.788 -0.003 1.947
H 2.283 0.769 -2.259
C -2.547 0.072 -0.108
C -3.348 -2.232 -0.291
H -1.074 -2.573 -1.641
C 1.492 -1.464 1.759
C -2.367 -1.229 -0.581
O 2.384 0.334 -0.308
C 0.339 3.032 -1.428
H 1.122 3.767 -1.549
H -3.434 0.318 0.457
C -0.241 -0.598 -1.511
H -1.978 -2.383 2.781
C -0.989 -2.111 2.504
H 2.728 2.149 -1.249
C -1.571 1.026 -0.339
H 1.627 -1.726 0.711
SMILES: C#CC/C=C\OCC(=C)c1ccc(C#N)cc1

29
C10H14N2O3
H -4.246 0.212 -1.293
N 0.206 0.433 0.161
H 1.209 -0.323 -2.219
N -0.081 2.103 1.841
C 1.812 -2.029 -0.147
C 2.082 1.181 1.398
H 3.357 -0.536 -0.062
H -2.024 -2.212 1.263
H 2.842 -0.956 -2.459
H -4.313 0.604 0.437
C -2.129 -0.963 -0.109
H 0.775 -2.115 -0.470
H 3.137 1.146 1.620
C -3.809 0.819 -0.503
O -2.071 -1.794 -0.975
O -2.116 -1.253 1.202
H -3.946 1.870 -0.742
C -0.508 1.282 0.883
H 2.605 0.751 -2.068
C 1.520 0.374 0.420
H 1.870 -2.293 0.909
O -1.829 1.349 0.654
C 1.224 2.035 2.082
H -1.806 0.721 -1.317
C -2.330 0.515 -0.385
H 2.410 -2.743 -0.712
H 1.597 2.691 2.858
C 2.242 -0.258 -1.877
C 2.319 -0.608 -0.392
SMILES: CC(C)c1ccnc(O[C@H](C)C(=O)O)n1